## Computed vibrations of S[C@H]1CCC[C@H](C2CC2)N1, C8H15NS (isolated molecules, harmonic)

Frequencies (harmonic, cm-1): 73, 92, 143, 168, 206, 240, 288, 327, 382, 429, 438, 480, 514, 589, 630, 781, 783, 834, 837, 847, 877, 902, 909, 933, 972, 989, 1023, 1051, 1076, 1078, 1099, 1116, 1138, 1158, 1189, 1202, 1218, 1222, 1238, 1296, 1311, 1320, 1334, 1360, 1376, 1389, 1395, 1441, 1473, 1477, 1488, 1499, 1505, 1519, 2713, 2919, 3028, 3032, 3040, 3076, 3082, 3088, 3109, 3139, 3145, 3163, 3227, 3240, 3524
Zero-point energy: 138.9 kcal/mol
Entropy at 298.15 K (vibrations below 60 cm^-1 counted as 60): 412.5 J/(mol K)
Rotational constants (GHz): 1.797, 0.767, 0.628